Effects of one substituent (computed, gas phase, 298.15 K, from a machine-learned potential, ±0.5 kcal/mol):

**Bond dissociation enthalpy**

substituent: molecule; product; bond dissociation enthalpy (kcal/mol)
acetamido: CC(=O)NCCCCF; CC(=O)NCC[CH]CF + [H]; 99.0
phenyl: FCCCCc1ccccc1; FC[CH]CCc1ccccc1 + [H]; 99.9
methoxy: COCCCCF; COCC[CH]CF + [H]; 100.3
cyclopropyl: FCCCCC1CC1; FC[CH]CCC1CC1 + [H]; 99.6
methylthio: CSCCCCF; CSCC[CH]CF + [H]; 100.2
vinyl: C=CCCCCF; C=CCC[CH]CF + [H]; 99.8
amino: NCCCCF; NCC[CH]CF + [H]; 99.2
ethyl: CCCCCCF; CCCC[CH]CF + [H]; 99.9
carbamoyl: NC(=O)CCCCF; NC(=O)CC[CH]CF + [H]; 99.2
hydroxy: OCCCCF; OCC[CH]CF + [H]; 98.3
ethynyl: C#CCCCCF; C#CCC[CH]CF + [H]; 100.4
methoxycarbonyl: COC(=O)CCCCF; COC(=O)CC[CH]CF + [H]; 100.2
tert-butyl: CC(C)(C)CCCCF; CC(C)(C)CC[CH]CF + [H]; 100.1
cyano: N#CCCCCF; N#CCC[CH]CF + [H]; 100.6
benzyl: FCCCCCc1ccccc1; FC[CH]CCCc1ccccc1 + [H]; 99.8
carboxy: O=C(O)CCCCF; O=C(O)CC[CH]CF + [H]; 100.5
aminomethyl: NCCCCCF; NCCC[CH]CF + [H]; 99.6
formyl: O=CCCCCF; O=CCC[CH]CF + [H]; 100.3
mercapto: FCCCCS; FC[CH]CCS + [H]; 100.2
chloro: FCCCCCl; FC[CH]CCCl + [H]; 100.6
trifluoromethyl: FCCCCC(F)(F)F; FC[CH]CCC(F)(F)F + [H]; 100.3
dimethylamino: CN(C)CCCCF; CN(C)CC[CH]CF + [H]; 99.8
methyl: CCCCCF; CCC[CH]CF + [H]; 99.8
nitro: O=[N+]([O-])CCCCF; O=[N+]([O-])CC[CH]CF + [H]; 100.2
acetyl: CC(=O)CCCCF; CC(=O)CC[CH]CF + [H]; 99.5
methylsulfonyl: CS(=O)(=O)CCCCF; CS(=O)(=O)CC[CH]CF + [H]; 99.9
isopropyl: CC(C)CCCCF; CC(C)CC[CH]CF + [H]; 99.8
phosphono: O=P(O)(O)CCCCF; O=P(O)(O)CC[CH]CF + [H]; 98.4
acetoxy: CC(=O)OCCCCF; CC(=O)OCC[CH]CF + [H]; 100.1
dimethoxyphosphoryl: COP(=O)(CCCCF)OC; COP(=O)(CC[CH]CF)OC + [H]; 100.0
fluoro: FCCCCF; FC[CH]CCF + [H]; 100.7
bromo: FCCCCBr; FC[CH]CCBr + [H]; 100.3
H: CCCCF; CC[CH]CF + [H]; 99.9
hydroxymethyl: OCCCCCF; OCCC[CH]CF + [H]; 99.8

**Hydrogenation of the C=O bond with [H][H]**

substituent: molecule; product; reaction enthalpy (kcal/mol)
phenoxy: O=C(CO)C(O)Oc1ccccc1; OCC(O)C(O)Oc1ccccc1; -17.8
fluoromethyl: O=C(CO)C(O)CF; OCC(O)C(O)CF; -17.6
dihydroxyboryl: O=C(CO)C(O)B(O)O; OCC(O)C(O)B(O)O; -12.8
trifluoromethoxy: O=C(CO)C(O)OC(F)(F)F; OCC(O)C(O)OC(F)(F)F; -20.8
isopropenyl: C=C(C)C(O)C(=O)CO; C=C(C)C(O)C(O)CO; -15.4
4-(trifluoromethyl)phenyl: O=C(CO)C(O)c1ccc(C(F)(F)F)cc1; OCC(O)C(O)c1ccc(C(F)(F)F)cc1; -16.3
2-thienyl: O=C(CO)C(O)c1cccs1; OCC(O)C(O)c1cccs1; -16.1
carboxy: O=C(O)C(O)C(=O)CO; O=C(O)C(O)C(O)CO; -15.4
trifluoromethyl: O=C(CO)C(O)C(F)(F)F; OCC(O)C(O)C(F)(F)F; -16.8
4-methylphenyl: Cc1ccc(C(O)C(=O)CO)cc1; Cc1ccc(C(O)C(O)CO)cc1; -15.4
H: O=C(CO)CO; OCC(O)CO; -15.4
methoxy: COC(O)C(=O)CO; COC(O)C(O)CO; -20.3
cyano: N#CC(O)C(=O)CO; N#CC(O)C(O)CO; -19.8
benzyl: O=C(CO)C(O)Cc1ccccc1; OCC(O)C(O)Cc1ccccc1; -16.8
ethyl: CCC(O)C(=O)CO; CCC(O)C(O)CO; -15.4
4-fluorophenyl: O=C(CO)C(O)c1ccc(F)cc1; OCC(O)C(O)c1ccc(F)cc1; -17.0
chloromethyl: O=C(CO)C(O)CCl; OCC(O)C(O)CCl; -17.1

**Proton affinity**

substituent: molecule; product; proton affinity (kcal/mol)
vinyl: C=CCOC(=O)COO; C=CCOC(=[OH+])COO; 200.7
methoxycarbonyl: COC(=O)COC(=O)COO; COC(=O)COC(=[OH+])COO; 199.8
H: COC(=O)COO; COC(=[OH+])COO; 197.5
methyl: CCOC(=O)COO; CCOC(=[OH+])COO; 200.3
chloro: O=C(COO)OCCl; OOCC(=[OH+])OCCl; 193.7
acetyl: CC(=O)COC(=O)COO; CC(=O)COC(=[OH+])COO; 200.6